Geometry, computed (gas phase, Å, at the energy minimum)

22
C6H12N2OS
C -0.070 -0.184 1.119
N -1.379 -0.738 -3.393
N -1.734 -0.372 -2.069
C -1.342 -0.385 0.340
H -0.973 -2.007 -1.094
C 0.880 0.535 0.193
H -1.723 0.638 -2.028
H -1.732 -1.671 -3.558
H -0.365 -0.758 -3.491
H 1.699 0.475 3.286
H 1.253 2.100 2.739
C 2.039 0.790 1.137
H -1.842 0.576 0.210
H 2.663 1.634 0.855
C 1.268 1.048 2.465
C -0.902 -0.922 -1.038
H 0.422 1.486 -0.091
O -0.101 0.640 2.263
H 0.367 -1.161 1.369
H -2.043 -1.073 0.807
S 0.950 -0.553 -1.237
H 2.665 -0.097 1.218
SMILES: NN[C@@H]1C[C@@H]2OCC[C@H]2S1